# Bond lengths and angles, computed (isolated molecules, atoms numbered as in the SMILES, hydrogens last)

## CC(C)(C)CC(=C=O)C(C)(C)C

{"bond": "C1-C2", "length_angstrom": 1.525}
{"bond": "C2-C3", "length_angstrom": 1.527}
{"bond": "C2-C4", "length_angstrom": 1.528}
{"bond": "C2-C5", "length_angstrom": 1.540}
{"bond": "C5-C6", "length_angstrom": 1.519}
{"bond": "C6=C7", "length_angstrom": 1.315}
{"bond": "C7=O8", "length_angstrom": 1.169}
{"bond": "C6-C9", "length_angstrom": 1.533}
{"bond": "C9-C10", "length_angstrom": 1.529}
{"bond": "C9-C11", "length_angstrom": 1.527}
{"bond": "C9-C12", "length_angstrom": 1.531}
{"bond": "C1-H13", "length_angstrom": 1.091}
{"bond": "C1-H14", "length_angstrom": 1.091}
{"bond": "C1-H15", "length_angstrom": 1.090}
{"bond": "C3-H16", "length_angstrom": 1.091}
{"bond": "C3-H17", "length_angstrom": 1.092}
{"bond": "C3-H18", "length_angstrom": 1.090}
{"bond": "C4-H19", "length_angstrom": 1.091}
{"bond": "C4-H20", "length_angstrom": 1.091}
{"bond": "C4-H21", "length_angstrom": 1.091}
{"bond": "C5-H22", "length_angstrom": 1.092}
{"bond": "C5-H23", "length_angstrom": 1.094}
{"bond": "C10-H24", "length_angstrom": 1.089}
{"bond": "C10-H25", "length_angstrom": 1.091}
{"bond": "C10-H26", "length_angstrom": 1.090}
{"bond": "C11-H27", "length_angstrom": 1.090}
{"bond": "C11-H28", "length_angstrom": 1.091}
{"bond": "C11-H29", "length_angstrom": 1.091}
{"bond": "C12-H30", "length_angstrom": 1.091}
{"bond": "C12-H31", "length_angstrom": 1.090}
{"bond": "C12-H32", "length_angstrom": 1.090}

{"angle": "C1-C2-C3", "value_degrees": 109.4}
{"angle": "C1-C2-C4", "value_degrees": 109.3}
{"angle": "C1-C2-C5", "value_degrees": 111.0}
{"angle": "C3-C2-C4", "value_degrees": 108.9}
{"angle": "C3-C2-C5", "value_degrees": 110.9}
{"angle": "C4-C2-C5", "value_degrees": 107.3}
{"angle": "C2-C5-C6", "value_degrees": 117.8}
{"angle": "C5-C6-C7", "value_degrees": 120.5}
{"angle": "C5-C6-C9", "value_degrees": 121.4}
{"angle": "C7-C6-C9", "value_degrees": 117.7}
{"angle": "C6-C7-O8", "value_degrees": 179.2}
{"angle": "C6-C9-C10", "value_degrees": 110.3}
{"angle": "C6-C9-C11", "value_degrees": 110.6}
{"angle": "C6-C9-C12", "value_degrees": 109.1}

## Cc1c[nH]c2cc(Cc3ccccc3)ccc12

{"bond": "C1-C2", "length_angstrom": 1.492}
{"bond": "C2:C3", "length_angstrom": 1.367}
{"bond": "C3:N4", "length_angstrom": 1.381}
{"bond": "N4:C5", "length_angstrom": 1.372}
{"bond": "C5:C6", "length_angstrom": 1.397}
{"bond": "C6:C7", "length_angstrom": 1.384}
{"bond": "C7-C8", "length_angstrom": 1.518}
{"bond": "C8-C9", "length_angstrom": 1.502}
{"bond": "C9:C10", "length_angstrom": 1.394}
{"bond": "C10:C11", "length_angstrom": 1.392}
{"bond": "C11:C12", "length_angstrom": 1.390}
{"bond": "C12:C13", "length_angstrom": 1.391}
{"bond": "C13:C14", "length_angstrom": 1.390}
{"bond": "C7:C15", "length_angstrom": 1.413}
{"bond": "C15:C16", "length_angstrom": 1.381}
{"bond": "C16:C17", "length_angstrom": 1.402}
{"bond": "C17:C2", "length_angstrom": 1.436}
{"bond": "C17:C5", "length_angstrom": 1.408}
{"bond": "C14:C9", "length_angstrom": 1.395}
{"bond": "C1-H18", "length_angstrom": 1.091}
{"bond": "C1-H19", "length_angstrom": 1.089}
{"bond": "C1-H20", "length_angstrom": 1.091}
{"bond": "C3-H21", "length_angstrom": 1.077}
{"bond": "N4-H22", "length_angstrom": 1.001}
{"bond": "C6-H23", "length_angstrom": 1.082}
{"bond": "C8-H24", "length_angstrom": 1.092}
{"bond": "C8-H25", "length_angstrom": 1.093}
{"bond": "C10-H26", "length_angstrom": 1.083}
{"bond": "C11-H27", "length_angstrom": 1.081}
{"bond": "C12-H28", "length_angstrom": 1.081}
{"bond": "C13-H29", "length_angstrom": 1.081}
{"bond": "C14-H30", "length_angstrom": 1.083}
{"bond": "C15-H31", "length_angstrom": 1.083}
{"bond": "C16-H32", "length_angstrom": 1.082}

{"angle": "C1-C2-C3", "value_degrees": 127.4}
{"angle": "C1-C2-C17", "value_degrees": 126.5}
{"angle": "C3-C2-C17", "value_degrees": 106.1}
{"angle": "C2-C3-N4", "value_degrees": 110.0}
{"angle": "C3-N4-C5", "value_degrees": 109.0}
{"angle": "N4-C5-C6", "value_degrees": 130.0}
{"angle": "N4-C5-C17", "value_degrees": 107.3}
{"angle": "C6-C5-C17", "value_degrees": 122.7}
{"angle": "C5-C6-C7", "value_degrees": 117.9}
{"angle": "C6-C7-C8", "value_degrees": 122.0}
{"angle": "C6-C7-C15", "value_degrees": 119.9}
{"angle": "C8-C7-C15", "value_degrees": 118.1}
{"angle": "C7-C8-C9", "value_degrees": 114.5}
{"angle": "C8-C9-C10", "value_degrees": 120.9}